**Bond strengths of CCC=NCCC (calculated, gas phase, 298.15 K, ±0.4 kcal/mol)**

| bond | radicals formed | bond dissociation enthalpy (kcal/mol) |
| --- | --- | --- |
| C-C | [CH3] (methyl radical) + [CH2]C=NCCC | 78.9 |
| C-C | [CH2]C (ethyl radical) + [CH]=NCCC | 89.7 |
| C-N | CCC=[N] + [CH2]CC | 75.5 |
| C-C | [CH2]N=CCC + [CH2]C (ethyl radical) | 78.3 |
| C-C | [CH2]CN=CCC + [CH3] (methyl radical) | 90.4 |
| C-H | [CH2]CC=NCCC + [H] (hydrogen atom) | 102.0 |
| C-H | C[CH]C=NCCC + [H] (hydrogen atom) | 87.6 |
| C-H | CC[C]=NCCC + [H] (hydrogen atom) | 96.8 |
| C-H | CC[CH]N=CCC + [H] (hydrogen atom) | 87.4 |
| C-H | C[CH]CN=CCC + [H] (hydrogen atom) | 99.7 |
| C-H | [CH2]CCN=CCC + [H] (hydrogen atom) | 101.7 |